Isomers (computed, gas phase, 298.15 K):

C17H33NO3SSi (±1 kcal/mol):

isomer,relative enthalpy (kcal/mol)
C[Si](C)(C)[C@H]1C[C@@H](S(N)(=O)=O)CC[C@@H]1CC(=O)C1CCCCC1,0.0
CO[C@H]1C[C@H](CS[C@@H]2CNCC[C@@H](C=O)C2)[C@@H]([Si](C)(C)C)[C@H]1O,40.6
C[Si](C)(C)[C@H]1C[C@H](CN[C@H]2COCCSC2)[C@@H]2CCOC[C@H]2O1,47.8

C12H14ClN5O3S (±0.3 kcal/mol):

isomer,relative enthalpy (kcal/mol)
CN(c1ccc2n[nH]nc2c1)[C@]1([C@H](Cl)OC(=O)O)CCNS1,0.0
CN(c1ccc2n[nH]nc2c1)[C@]1([C@@H](Cl)OC(=O)O)CCNS1,1.0

C8H12O (±0.19 kcal/mol):

isomer,relative enthalpy (kcal/mol)
C#CC[C@H]1CC[C@@H]1OC,0.0
C#CC[C@H]1CC[C@H]1OC,1.2

C9H18BNO4 (±0.7 kcal/mol):

isomer,relative enthalpy (kcal/mol)
CO[C@H]1C[C@H]2C[C@@H](B(O)O)[C@@H](C)[C@@]2(O)N1,0.0
O=C[C@H]1CCCC[C@H](C[C@@H](O)B(O)O)N1,9.5

C12H14 (±0.5 kcal/mol):

isomer,relative enthalpy (kcal/mol)
C=C/C(C)=C/c1ccc(C)cc1,0.0
C=C(C)/C=C(\C)c1ccccc1,2.6
C=C/C=C(/C)Cc1ccccc1,3.1
CC=C=CCc1ccc(C)cc1,17.0
CCC=C=CCc1ccccc1,19.0

C12H16O2Si (±0.2 kcal/mol):

isomer,relative enthalpy (kcal/mol)
C=CO[C@H]([SiH3])/C=C/c1ccc(OC)cc1,0.0
C=CO[C@H]([SiH3])/C=C\c1ccc(OC)cc1,2.3